**Geometry and vibrations of CC#Cc1cc(CC)n[nH]1, C8H10N2, computed (isolated molecules, Å, at the energy minimum)**

Harmonic vibrations (cm^-1): 21, 22, 74, 82, 152, 215, 261, 284, 352, 382, 442, 464, 518, 533, 674, 688, 730, 789, 816, 952, 972, 1013, 1055, 1056, 1062, 1080, 1095, 1192, 1202, 1274, 1316, 1352, 1411, 1417, 1434, 1468, 1489, 1490, 1492, 1500, 1505, 1525, 1604, 2311, 3040, 3049, 3054, 3098, 3119, 3123, 3126, 3126, 3268, 3681
Zero-point energy: 433 kJ/mol
Entropy at 298.15 K (vibrations below 60 cm^-1 counted as 60): 428.5 J/(mol K)
Rotational constants (GHz): 4.642, 0.545, 0.511

20
C8H10N2
H -3.1389 -1.8472 -0.4300
H -4.6737 0.1326 -0.3542
C -1.3464 -0.7623 -0.1878
H -3.4451 0.3356 -1.6078
C 3.2133 0.6534 0.5049
C 2.0984 0.2672 0.2456
N -0.7756 -1.2371 -1.2945
N 0.5138 -0.8798 -1.1964
H 4.5389 1.7329 1.7273
H 1.1606 -1.1364 -1.9187
C -3.6066 0.2568 -0.5339
H 5.2262 0.2801 0.9999
H 4.9614 1.7209 0.0152
H -0.5630 0.3812 1.5730
C 4.5563 1.1206 0.8279
H -3.0031 -1.0062 1.1069
C -0.4049 -0.0962 0.6228
H -3.2903 1.1937 -0.0765
C -2.8142 -0.9179 0.0364
C 0.7929 -0.1921 -0.0604